Relaxed molecules, calculated positions (pm). Atoms in the order of the SMILES, hydrogens last

C=C[C@@H]1C=C1P(C)C:

atom x y z
C1 27.0 -294.5 151.3
C2 -1.8 -165.2 135.5
C3 99.5 -58.7 120.9
C4 70.2 82.2 162.9
C5 68.6 63.0 34.3
P6 61.0 115.7 -135.6
C7 -47.4 262.6 -117.4
C8 -59.7 -8.4 -197.1
H9 -50.8 -368.8 161.5
H10 129.6 -328.8 154.4
H11 -105.4 -132.8 132.7
H12 202.3 -94.0 125.1
H13 61.4 149.1 246.5
H14 -73.1 300.3 -216.3
H15 -138.8 239.1 -62.8
H16 6.8 341.0 -64.6
H17 -15.3 -107.5 -189.9
H18 -152.6 -6.8 -140.0
H19 -81.4 12.2 -301.8

C=C(C)[C@@H]1O[C@H]1C(=C)C:

atom x y z
C1 -256.8 33.4 -136.1
C2 -177.7 -48.3 -66.3
C3 -176.0 -197.1 -83.1
C4 -82.9 4.7 34.8
O5 -76.8 145.7 52.8
C6 37.3 81.7 -3.5
C7 161.7 78.6 77.4
C8 167.4 136.6 197.3
C9 276.6 6.1 14.1
H10 -324.8 -5.5 -210.6
H11 -254.6 140.0 -118.7
H12 -201.3 -247.0 10.5
H13 -76.6 -231.9 -112.0
H14 -246.9 -228.7 -159.2
H15 -75.6 -51.5 127.5
H16 49.7 100.3 -109.8
H17 81.6 188.6 237.4
H18 257.8 132.8 256.4
H19 363.7 7.1 79.1
H20 303.8 52.1 -81.0
H21 250.2 -97.7 -6.9

CO/C=C/[C@@H]1C[C@@H]1c1ccc(N)cc1:

atom x y z
C1 129.1 318.0 124.7
O2 117.7 369.5 -6.4
C3 34.8 300.8 -88.9
C4 -37.3 192.1 -59.9
C5 -121.9 126.3 -161.2
C6 -249.5 57.6 -119.2
C7 -132.7 -25.1 -164.2
C8 -55.7 -107.6 -67.0
C9 -118.8 -183.6 31.3
C10 -46.0 -261.3 120.6
C11 93.3 -264.9 113.8
N12 167.6 -337.7 207.3
C13 157.4 -188.8 15.9
C14 83.6 -111.9 -72.8
H15 199.7 381.9 176.7
H16 32.7 320.4 175.9
H17 166.1 215.3 123.2
H18 32.8 346.0 -187.2
H19 -34.2 147.6 38.5
H20 -123.5 174.8 -257.9
H21 -335.7 65.2 -183.9
H22 -271.6 58.1 -13.4
H23 -140.9 -67.5 -263.6
H24 -226.8 -182.2 38.1
H25 -97.3 -319.3 196.2
H26 258.5 -365.6 174.3
H27 118.2 -416.2 246.4
H28 265.5 -189.6 9.9
H29 135.1 -52.4 -147.4

O=C[C@H]1C=C[C@H](Cl)C=C1:

atom x y z
O1 257.9 -113.4 186.8
C2 149.7 -99.1 136.0
C3 116.6 8.4 33.2
C4 73.3 -59.3 -93.3
C5 -51.1 -54.4 -140.8
C6 -159.9 23.3 -75.1
Cl7 -230.5 138.3 -196.8
C8 -114.8 101.6 43.3
C9 9.8 96.5 90.4
H10 64.7 -165.0 161.4
H11 208.6 64.9 17.1
H12 148.3 -117.2 -145.8
H13 -77.1 -106.1 -232.2
H14 -244.1 -40.9 -49.9
H15 -188.4 166.2 89.4
H16 36.8 156.2 176.6